# Isomers, computed (isolated molecules, 298.15 K)

## C6H6N2O3S (±2 kJ/mol)

| isomer | relative enthalpy (kJ/mol) |
| --- | --- |
| O=C(O)NC(=S)Nc1ccco1 | 0 |
| COC(=O)c1nsc(C(C)=O)n1 | 49 |
| CS(=O)(=O)c1cnc(C=O)nc1 | 152 |

## C7H9F3NO2P (±1 kJ/mol)

| isomer | relative enthalpy (kJ/mol) |
| --- | --- |
| CP(C)[C@@H]1C(=O)NC(=O)[C@H]1C(F)(F)F | 0 |
| CP(C)[C@@H]1C(=O)NC(=O)[C@@H]1C(F)(F)F | 15 |

## C13H10N6O3S (±1.4 kJ/mol)

| isomer | relative enthalpy (kJ/mol) |
| --- | --- |
| CS(=O)(=O)c1nccc(/C=N/c2nc3ccnc(C=O)c3[nH]2)n1 | 0 |
| CS(=O)(=O)c1nccc(/C=N\c2nc3ccnc(C=O)c3[nH]2)n1 | 24 |